Conformers, calculated (isolated molecules, atoms numbered as in the SMILES, hydrogens last, ±0.1 kcal/mol):

O[C@@H]1CCCC[C@H]2CCOC[C@@]2(C(F)F)N1:

| conformer | shape | energy above the lowest (kcal/mol) |
| --- | --- | --- |
| 1 | H17-O1-C2-C3 -161°; C11-C12-C13-F14 59°; C6 on C7 equatorial; C13 on C12 equatorial; N16 on C12 axial | 0.00 |
| 2 | H17-O1-C2-C3 138°; C11-C12-C13-F14 58°; C6 on C7 axial; C13 on C12 axial; N16 on C12 equatorial | 0.64 |
| 3 | H17-O1-C2-C3 105°; C11-C12-C13-F14 172°; C6 on C7 axial; C13 on C12 axial; N16 on C12 equatorial | 2.18 |
| 4 | H17-O1-C2-C3 -163°; C11-C12-C13-F14 59°; C6 on C7 equatorial; C13 on C12 equatorial; N16 on C12 axial | 3.15 |
| 5 | H17-O1-C2-C3 -41°; C11-C12-C13-F14 67°; C6 on C7 axial; C13 on C12 axial; N16 on C12 equatorial | 3.55 |

CC#C/C=N/OC(=O)Cc1ccco1:

| conformer | shape | energy above the lowest (kcal/mol) |
| --- | --- | --- |
| 1 | C4-N5-O6-C7 175°; N5-O6-C7-O8 175°; O6-C7-C9-C10 -73°; C7-C9-C10-C11 106° | 0.00 |
| 2 | C4-N5-O6-C7 -173°; N5-O6-C7-O8 -174°; O6-C7-C9-C10 73°; C7-C9-C10-C11 -104° | 0.00 |
| 3 | C4-N5-O6-C7 -174°; N5-O6-C7-O8 -177°; O6-C7-C9-C10 70°; C7-C9-C10-C11 27° | 0.16 |
| 4 | C4-N5-O6-C7 174°; N5-O6-C7-O8 -3°; O6-C7-C9-C10 33°; C7-C9-C10-C11 -116° | 0.19 |